**Bond dissociation enthalpy by substituent (computed, gas phase, 298.15 K, ±0.02 eV)**

| substituent | molecule | product | bond dissociation enthalpy (eV) |
| --- | --- | --- | --- |
| acetyl | CC(=O)CC(O)CBr | CC(=O)C[C](O)CBr + [H] | 3.812 |
| carboxy | O=C(O)CC(O)CBr | O=C(O)C[C](O)CBr + [H] | 3.858 |
| formyl | O=CCC(O)CBr | O=CC[C](O)CBr + [H] | 3.870 |
| methylsulfonyl | CS(=O)(=O)CC(O)CBr | CS(=O)(=O)C[C](O)CBr + [H] | 3.841 |
| carbamoyl | NC(=O)CC(O)CBr | NC(=O)C[C](O)CBr + [H] | 3.824 |
| bromo | OC(CBr)CBr | O[C](CBr)CBr + [H] | 3.917 |
| ethyl | CCCC(O)CBr | CCC[C](O)CBr + [H] | 3.903 |
| methyl | CCC(O)CBr | CC[C](O)CBr + [H] | 3.880 |

| substituent | molecule | product | bond dissociation enthalpy (eV) |
| --- | --- | --- | --- |
| phenyl | NC(CCO)C(=O)NCc1ccccc1 | NC(CCO)C(=O)[N]Cc1ccccc1 + [H] | 4.830 |
| mercapto | NC(CCO)C(=O)NCS | NC(CCO)C(=O)[N]CS + [H] | 4.853 |
| H | CNC(=O)C(N)CCO | C[N]C(=O)C(N)CCO + [H] | 4.759 |
| dihydroxyboryl | NC(CCO)C(=O)NCB(O)O | NC(CCO)C(=O)[N]CB(O)O + [H] | 4.718 |
| hydroxy | NC(CCO)C(=O)NCO | NC(CCO)C(=O)[N]CO + [H] | 4.834 |
| phenoxy | NC(CCO)C(=O)NCOc1ccccc1 | NC(CCO)C(=O)[N]COc1ccccc1 + [H] | 4.799 |

| substituent | molecule | product | bond dissociation enthalpy (eV) |
| --- | --- | --- | --- |
| methylsulfonyl | CS(=O)(=O)N1CC(F)CC1=O | CS(=O)(=O)N1C[C](F)CC1=O + [H] | 4.384 |
| acetyl | CC(=O)N1CC(F)CC1=O | CC(=O)N1C[C](F)CC1=O + [H] | 4.363 |
| isopropyl | CC(C)N1CC(F)CC1=O | CC(C)N1C[C](F)CC1=O + [H] | 4.342 |
| hydroxy | O=C1CC(F)CN1O | O=C1C[C](F)CN1O + [H] | 4.349 |
| acetoxy | CC(=O)ON1CC(F)CC1=O | CC(=O)ON1C[C](F)CC1=O + [H] | 4.362 |
| fluoro | O=C1CC(F)CN1F | O=C1C[C](F)CN1F + [H] | 4.338 |
| benzyl | O=C1CC(F)CN1Cc1ccccc1 | O=C1C[C](F)CN1Cc1ccccc1 + [H] | 4.346 |
| vinyl | C=CN1CC(F)CC1=O | C=CN1C[C](F)CC1=O + [H] | 4.343 |